Conformers of N[C@@H]1N[C@@H]1O (calculated, gas phase, atoms numbered as in the SMILES, hydrogens last, from a machine-learned potential, ±0.1 kcal/mol)

| conformer | shape | relative energy (kcal/mol) |
| --- | --- | --- |
| 1 | H6-N1-C2-N3 -60°; N3-C4-O5-H11 -57°; hydrogen bond O5-H···N1 2.17 Å | 0.00 |
| 2 | H6-N1-C2-N3 -71°; N3-C4-O5-H11 -63°; hydrogen bond O5-H···N1 2.10 Å | 1.04 |
| 3 | H6-N1-C2-N3 52°; N3-C4-O5-H11 87° | 3.05 |
| 4 | H6-N1-C2-N3 -76°; N3-C4-O5-H11 -165° | 3.32 |